## Bond dissociation enthalpies (computed, gas phase, 298.15 K, ±0.02 eV)

### CN(C)CC=CC(=O)CF

bond	radicals formed	bond dissociation enthalpy (eV)
C-H	CN(C)C[C]=CC(=O)CF + [H] (hydrogen atom)	4.734
C-H	CN(C)CC=[C]C(=O)CF + [H] (hydrogen atom)	4.695
C-F	[CH2]C(=O)C=CCN(C)C + [F] (fluorine atom)	4.498
C-C	[CH]=CCN(C)C + O=[C]CF	4.236
C-C	[CH2]N(C)C + [CH]=CC(=O)CF	4.094
C-H	[CH2]N(C)CC=CC(=O)CF + [H] (hydrogen atom)	4.027
C-H	CN(C)CC=CC(=O)[CH]F + [H] (hydrogen atom)	3.920
C-C	CN(C)CC=C[C]=O + [CH2]F	3.567
C-N	[CH3] (methyl radical) + C[N]CC=CC(=O)CF	3.409
C-H	CN(C)[CH]C=CC(=O)CF + [H] (hydrogen atom)	3.034
C-N	C[N]C + [CH2]C=CC(=O)CF	2.653

### NC(B(O)O)C(=O)O

bond	radicals formed	bond dissociation enthalpy (eV)
B-O	NC([B]O)C(=O)O + [OH] (hydroxyl radical)	6.782
O-H	NC(B([O])O)C(=O)O + [H] (hydrogen atom)	5.255
O-H	NC(B(O)O)C([O])=O + [H] (hydrogen atom)	4.921
C-O	NC([C]=O)B(O)O + [OH] (hydroxyl radical)	4.881
N-H	[NH]C(B(O)O)C(=O)O + [H] (hydrogen atom)	4.326
C-B	N[CH]C(=O)O + O[B]O	3.838
C-N	[NH2] (amino radical) + O=C(O)[CH]B(O)O	3.563
C-C	N[CH]B(O)O + O=[C]O	3.492
C-H	N[C](B(O)O)C(=O)O + [H] (hydrogen atom)	3.178

### COC(C)(C)c1ccncn1

bond	radicals formed	bond dissociation enthalpy (eV)
C-H	COC(C)(C)c1[c]cncn1 + [H] (hydrogen atom)	4.971
C-H	COC(C)(C)c1ccn[c]n1 + [H] (hydrogen atom)	4.705
C-H	COC(C)(C)c1c[c]ncn1 + [H] (hydrogen atom)	4.629
C-H	[CH2]C(C)(OC)c1ccncn1 + [H] (hydrogen atom)	4.441
C-H	[CH2]OC(C)(C)c1ccncn1 + [H] (hydrogen atom)	4.168
C-C	CO[C](C)C + [c]1ccncn1	4.125
C-O	[CH3] (methyl radical) + CC(C)([O])c1ccncn1	3.591
C-O	C[O] (methoxy radical) + C[C](C)c1ccncn1	3.229
C-C	CO[C](C)c1ccncn1 + [CH3] (methyl radical)	3.194

### N#CCC(=O)C=[N+]=[N-]

bond	radicals formed	bond dissociation enthalpy (eV)
C-C	[C]#N + [CH2]C(=O)C=[N+]=[N-]	4.943
C-H	N#CCC(=O)[C]=[N+]=[N-] + [H] (hydrogen atom)	4.682
C-C	N#CC[C]=O + [CH]=[N+]=[N-]	4.003
C-H	N#C[CH]C(=O)C=[N+]=[N-] + [H] (hydrogen atom)	3.911
C-C	[CH2]C#N + [N-]=[N+]=C[C]=O	3.268

### FC(F)(F)Oc1ccccn1 (2-trifluoromethoxypyridine)

bond	radicals formed	bond dissociation enthalpy (eV)
C-F	[F] (fluorine atom) + F[C](F)Oc1ccccn1	5.488
C-H	FC(F)(F)Oc1[c]cccn1 + [H] (hydrogen atom)	4.998
C-H	FC(F)(F)Oc1cc[c]cn1 + [H] (hydrogen atom)	4.981
C-H	FC(F)(F)Oc1c[c]ccn1 + [H] (hydrogen atom)	4.898
C-O	[O]C(F)(F)F + [c]1ccccn1	4.759
C-H	FC(F)(F)Oc1ccc[c]n1 + [H] (hydrogen atom)	4.726
C-O	F[C](F)F + [O]c1ccccn1	3.773

### O=C1CC(c2ccco2)CO1

bond	radicals formed	bond dissociation enthalpy (eV)
C-H	O=C1CC(c2[c]cco2)CO1 + [H] (hydrogen atom)	5.213
C-H	O=C1CC(c2c[c]co2)CO1 + [H] (hydrogen atom)	5.211
C-H	O=C1CC(c2cc[c]o2)CO1 + [H] (hydrogen atom)	5.208
C-C	O=C1C[CH]CO1 + [c]1ccco1	4.791
C-H	O=C1CC(c2ccco2)[CH]O1 + [H] (hydrogen atom)	4.252
C-H	O=C1[CH]C(c2ccco2)CO1 + [H] (hydrogen atom)	4.190
C-H	O=C1C[C](c2ccco2)CO1 + [H] (hydrogen atom)	3.629

### Nc1ccnc(Cl)c1

bond	radicals formed	bond dissociation enthalpy (eV)
C-H	Nc1[c]c(Cl)ncc1 + [H] (hydrogen atom)	4.989
C-H	Nc1[c]cnc(Cl)c1 + [H] (hydrogen atom)	4.976
C-H	Nc1c[c]nc(Cl)c1 + [H] (hydrogen atom)	4.695
C-N	[NH2] (amino radical) + Clc1c[c]ccn1	4.638
N-H	[NH]c1ccnc(Cl)c1 + [H] (hydrogen atom)	4.210
C-Cl	Nc1c[c]ncc1 + [Cl] (chlorine atom)	4.044